**Calculated reaction enthalpies from bond strengths (isolated molecules, 298.15 K, bond dissociation enthalpies in kcal/mol, ±0.5 kcal/mol)**

CC(=O)C(C)(O)O + hydrogen sulfide, S → CC(=O)S + CC(O)O: ΔH 2.0 kcal/mol
  broken: C-C in CC(=O)C(C)(O)O 81.1, S-H in hydrogen sulfide, S 90.9
  formed: C-S in CC(=O)S 74.1, C-H in CC(O)O 95.9

CC(C)(C)C(C)(O)O + hydrogen chloride, Cl → CC(C)(C)C(C)(O)Cl + water, O: ΔH 0.5 kcal/mol
  broken: C-O in CC(C)(C)C(C)(O)O 99.8, Cl-H in hydrogen chloride, Cl 103.0
  formed: C-Cl in CC(C)(C)C(C)(O)Cl 83.7, O-H in water, O 118.6

CC(C)(O)O + bromine, BrBr → CC(O)(O)Br + bromomethane, CBr: ΔH -3.8 kcal/mol
  broken: C-C in CC(C)(O)O 89.3, Br-Br in bromine, BrBr 46.0
  formed: C-Br in CC(O)(O)Br 68.9, C-Br in bromomethane, CBr 70.2